Bond strengths, calculated (isolated molecules, 298.15 K, machine-learned potential, ±2 kJ/mol)

COC(=N)CCCO

bond: radicals formed; bond dissociation enthalpy (kJ/mol)
C-O: [CH3] + N=C([O])CCCO; 325.0
C-C: [CH2]C(=N)OC + [CH2]CO; 352.9
C-C: [CH2]CC(=N)OC + [CH2]O; 364.3
C-H: COC(=N)[CH]CCO + [H]; 387.6
C-H: COC(=N)CC[CH]O + [H]; 396.1
C-O: [CH2]CCC(=N)OC + [OH]; 397.1
C-C: CO[C]=N + [CH2]CCO; 398.5
C-O: C[O] + N=[C]CCCO; 409.7
N-H: COC(=[N])CCCO + [H]; 411.0
C-H: [CH2]OC(=N)CCCO + [H]; 413.7
C-H: COC(=N)C[CH]CO + [H]; 420.7
O-H: COC(=N)CCC[O] + [H]; 440.5

CS(=O)(=O)CC(Br)CC=O

C-Br: CS(=O)(=O)C[CH]CC=O + [Br]; 282.4
C-S: C[S](=O)=O + [CH2]C(Br)CC=O; 294.5
C-S: [CH3] + O=CCC(Br)C[S](=O)=O; 302.6
C-C: CS(=O)(=O)C[CH]Br + [CH2]C=O; 336.6
C-C: [CH2]C(Br)CS(C)(=O)=O + [CH]=O; 343.3
C-H: CS(=O)(=O)CC(Br)C[C]=O + [H]; 379.6
C-H: CS(=O)(=O)CC(Br)[CH]C=O + [H]; 380.5
C-C: [CH2]S(C)(=O)=O + O=CC[CH]Br; 382.8
C-H: CS(=O)(=O)C[C](Br)CC=O + [H]; 398.9
C-H: CS(=O)(=O)[CH]C(Br)CC=O + [H]; 417.8
C-H: [CH2]S(=O)(=O)CC(Br)CC=O + [H]; 438.3

C1CC2CCC2N1

C-H: [CH]1CC2CCC2N1 + [H]; 382.2
N-H: C1CC2CCC2[N]1 + [H]; 389.7
C-H: C1CC2CC[C]2N1 + [H]; 408.3
C-H: [CH]1CNC2CCC12 + [H]; 413.0
C-H: [CH]1CC2NCCC12 + [H]; 413.8
C-H: [CH]1CC2CCNC12 + [H]; 415.3
C-H: C1C[C]2CCC2N1 + [H]; 427.3

C=CCC=CP(=O)(OC)OC

C-H: C=C[CH]C=CP(=O)(OC)OC + [H]; 315.0
C-C: [CH]=C + [CH2]C=CP(=O)(OC)OC; 359.8
C-C: [CH2]C=C + [CH]=CP(=O)(OC)OC; 363.7
C-O: C=CCC=CP([O])(=O)OC + [CH3]; 378.0
C-H: [CH2]OP(=O)(C=CCC=C)OC + [H]; 413.7
C-P: [CH]=CCC=C + CO[P](=O)OC; 431.9
C-H: C=CC[C]=CP(=O)(OC)OC + [H]; 447.2
C-H: C=[C]CC=CP(=O)(OC)OC + [H]; 453.1
C-H: C=CCC=[C]P(=O)(OC)OC + [H]; 454.8
O-P: C=CCC=C[P](=O)OC + C[O]; 458.0
C-H: [CH]=CCC=CP(=O)(OC)OC + [H]; 465.6

CC(=O)c1cccc(C(=O)OCC#N)c1

C-O: CC(=O)c1cccc(C([O])=O)c1 + [CH2]C#N; 321.4
C-C: [CH3] + N#CCOC(=O)c1cccc([C]=O)c1; 359.8
C-H: CC(=O)c1cccc(C(=O)O[CH]C#N)c1 + [H]; 378.2
C-H: [CH2]C(=O)c1cccc(C(=O)OCC#N)c1 + [H]; 404.1
C-C: C[C]=O + N#CCOC(=O)c1c[c]ccc1; 410.0
C-O: CC(=O)c1cccc([C]=O)c1 + N#CC[O]; 421.7
C-C: CC(=O)c1c[c]ccc1 + N#CCO[C]=O; 458.9
C-H: CC(=O)c1[c]ccc(C(=O)OCC#N)c1 + [H]; 471.5
C-H: CC(=O)c1[c]c(C(=O)OCC#N)ccc1 + [H]; 473.1
C-H: CC(=O)c1c[c]cc(C(=O)OCC#N)c1 + [H]; 474.1
C-C: [CH2]OC(=O)c1cccc(C(C)=O)c1 + [C]#N; 476.6
C-H: CC(=O)c1cc[c]c(C(=O)OCC#N)c1 + [H]; 477.6